## Conformers, calculated (isolated molecules, atoms numbered as in the SMILES, hydrogens last, machine-learned potential, ±0.4 kJ/mol)

### CN(c1cccnc1)[C@@]12CCNCS[C@@H]1CCSC2

{"conformer": "1", "shape": "C1-N2-C3-C4 36°; C1-N2-C9-C10 79°; N2 on C9 axial; C10 on C9 equatorial; S14 on C15 axial", "relative_energy_kj_per_mol": 0.0}
{"conformer": "2", "shape": "C1-N2-C3-C4 46°; C1-N2-C9-C10 52°", "relative_energy_kj_per_mol": 14.6}
{"conformer": "3", "shape": "C1-N2-C3-C4 -35°; C1-N2-C9-C10 57°", "relative_energy_kj_per_mol": 23.9}
{"conformer": "4", "shape": "C1-N2-C3-C4 -135°; C1-N2-C9-C10 73°", "relative_energy_kj_per_mol": 25.9}
{"conformer": "5", "shape": "C1-N2-C3-C4 47°; C1-N2-C9-C10 60°", "relative_energy_kj_per_mol": 29.1}

### CN(c1cccnc1)[C@@H]1CC[C@@H]2[C@H](CC[C@@H]3CCN[C@H]32)C1

{"conformer": "1", "shape": "C1-N2-C3-C4 173°; C1-N2-C9-C10 55°; N2 on C9 equatorial; C20 on C12 equatorial; C14 on C13 equatorial; C11 on C12 equatorial; C21 on C13 equatorial; C17 on C16 equatorial; N19 on C20 equatorial", "relative_energy_kj_per_mol": 0.0}
{"conformer": "2", "shape": "C1-N2-C3-C4 -21°; C1-N2-C9-C10 56°; N2 on C9 equatorial; C20 on C12 equatorial; C14 on C13 equatorial; C11 on C12 equatorial; C21 on C13 equatorial; C17 on C16 equatorial; N19 on C20 equatorial", "relative_energy_kj_per_mol": 0.2}
{"conformer": "3", "shape": "C1-N2-C3-C4 4°; C1-N2-C9-C10 74°; N2 on C9 equatorial; C20 on C12 equatorial; C14 on C13 equatorial; C11 on C12 equatorial; C21 on C13 equatorial; C17 on C16 equatorial; N19 on C20 equatorial", "relative_energy_kj_per_mol": 1.3}
{"conformer": "4", "shape": "C1-N2-C3-C4 16°; C1-N2-C9-C10 79°; N2 on C9 equatorial; C20 on C12 equatorial; C14 on C13 equatorial; C11 on C12 equatorial; C21 on C13 equatorial; C17 on C16 equatorial; N19 on C20 equatorial", "relative_energy_kj_per_mol": 1.5}
{"conformer": "5", "shape": "C1-N2-C3-C4 166°; C1-N2-C9-C10 45°; N2 on C9 equatorial; C20 on C12 equatorial; C14 on C13 equatorial; C11 on C12 equatorial; C21 on C13 equatorial; C17 on C16 equatorial; N19 on C20 equatorial", "relative_energy_kj_per_mol": 1.8}

### CN(c1cccnc1)[C@@H]1CC[C@@H]2[C@H](CC[C@H]3CCN[C@H]32)C1

{"conformer": "1", "shape": "C1-N2-C3-C4 2°; C1-N2-C9-C10 68°", "relative_energy_kj_per_mol": 0.0}
{"conformer": "2", "shape": "C1-N2-C3-C4 -176°; C1-N2-C9-C10 66°", "relative_energy_kj_per_mol": 0.6}
{"conformer": "3", "shape": "C1-N2-C3-C4 16°; C1-N2-C9-C10 77°", "relative_energy_kj_per_mol": 2.3}
{"conformer": "4", "shape": "C1-N2-C3-C4 161°; C1-N2-C9-C10 46°", "relative_energy_kj_per_mol": 2.4}
{"conformer": "5", "shape": "C1-N2-C3-C4 -160°; C1-N2-C9-C10 76°", "relative_energy_kj_per_mol": 4.3}

### CN(c1cccnc1)[C@@H]1CC[C@H]2[C@@H](CC[C@@H]3CCN[C@H]32)C1

{"conformer": "1", "shape": "C1-N2-C3-C4 173°; C1-N2-C9-C10 49°", "relative_energy_kj_per_mol": 0.0}
{"conformer": "2", "shape": "C1-N2-C3-C4 -13°; C1-N2-C9-C10 50°", "relative_energy_kj_per_mol": 0.1}
{"conformer": "3", "shape": "C1-N2-C3-C4 167°; C1-N2-C9-C10 51°", "relative_energy_kj_per_mol": 0.6}
{"conformer": "4", "shape": "C1-N2-C3-C4 -176°; C1-N2-C9-C10 52°", "relative_energy_kj_per_mol": 0.7}
{"conformer": "5", "shape": "C1-N2-C3-C4 3°; C1-N2-C9-C10 53°", "relative_energy_kj_per_mol": 1.8}

### CN(c1cccnc1)C1CCCCC1

{"conformer": "1", "shape": "C1-N2-C3-C4 -2°; C1-N2-C9-C10 54°; N2 on C9 equatorial", "relative_energy_kj_per_mol": 0.0}
{"conformer": "2", "shape": "C1-N2-C3-C4 175°; C1-N2-C9-C10 -73°; N2 on C9 equatorial", "relative_energy_kj_per_mol": 0.4}
{"conformer": "3", "shape": "C1-N2-C3-C4 29°; C1-N2-C9-C10 159°; N2 on C9 equatorial", "relative_energy_kj_per_mol": 7.5}
{"conformer": "4", "shape": "C1-N2-C3-C4 77°; C1-N2-C9-C10 55°; N2 on C9 equatorial", "relative_energy_kj_per_mol": 10.3}
{"conformer": "5", "shape": "C1-N2-C3-C4 102°; C1-N2-C9-C10 -56°; N2 on C9 equatorial", "relative_energy_kj_per_mol": 10.9}

### CN(c1cccnc1)[C@@H]1SC[C@@H]2CCCC[C@H]21

{"conformer": "1", "shape": "C1-N2-C3-C4 -139°; C1-N2-C9-S10 69°; C11 on C12 equatorial; C9 on C17 equatorial", "relative_energy_kj_per_mol": 0.0}
{"conformer": "2", "shape": "C1-N2-C3-C4 45°; C1-N2-C9-S10 68°; C11 on C12 equatorial; C9 on C17 equatorial", "relative_energy_kj_per_mol": 1.9}
{"conformer": "3", "shape": "C1-N2-C3-C4 -8°; C1-N2-C9-S10 48°; C11 on C12 equatorial; C9 on C17 equatorial", "relative_energy_kj_per_mol": 3.1}
{"conformer": "4", "shape": "C1-N2-C3-C4 166°; C1-N2-C9-S10 58°; C11 on C12 equatorial; C9 on C17 equatorial", "relative_energy_kj_per_mol": 4.3}
{"conformer": "5", "shape": "C1-N2-C3-C4 -167°; C1-N2-C9-S10 72°; C11 on C12 equatorial; C9 on C17 equatorial", "relative_energy_kj_per_mol": 4.8}